# Conformers of C=C[C@@H]1CC[C@@H]1Br (calculated, gas phase, atoms numbered as in the SMILES, hydrogens last, from a machine-learned potential, ±0.1 kcal/mol)

conformer: shape | ΔE (kcal/mol)
1: C1-C2-C3-C4 -131° | 0.00
2: C1-C2-C3-C4 -126° | 0.35
3: C1-C2-C3-C4 -14° | 0.37